Conformers, calculated (gas phase, atoms numbered as in the SMILES, hydrogens last, from a machine-learned potential, ±0.4 kJ/mol)

CC(C)(C)[C@@H]1C(=O)N[C@@H]1Cc1ccccc1:

conformer	shape	relative energy (kJ/mol)
1	C1-C2-C5-C6 166°; N8-C9-C10-C11 63°; C9-C10-C11-C12 84°	0.00
2	C1-C2-C5-C6 180°; N8-C9-C10-C11 -178°; C9-C10-C11-C12 -45°	8.09

CN(C)C#C[C@@H]1N[C@@H](C(=O)OCNNCN)[C@@H](C(=O)O)CS1:

conformer	shape	relative energy (kJ/mol)
1	N7-C8-C9-O10 173°; C8-C9-O11-C12 179°; C9-O11-C12-N13 -177°; O11-C12-N13-N14 -58°; C12-N13-N14-C15 -89°; C5 on C6 axial; C9 on C8 equatorial; C18 on C17 axial	0.00
2	N7-C8-C9-O10 -24°; C8-C9-O11-C12 -166°; C9-O11-C12-N13 103°; O11-C12-N13-N14 66°; C12-N13-N14-C15 153°; C5 on C6 axial; C9 on C8 equatorial; C18 on C17 axial; hydrogen bond N14-H···O19 2.24 Å; hydrogen bond O20-H···N7 1.82 Å	0.49
3	N7-C8-C9-O10 -17°; C8-C9-O11-C12 178°; C9-O11-C12-N13 70°; O11-C12-N13-N14 58°; C12-N13-N14-C15 165°; C5 on C6 axial; C9 on C8 equatorial; C18 on C17 axial	6.40
4	N7-C8-C9-O10 144°; C8-C9-O11-C12 -177°; C9-O11-C12-N13 74°; O11-C12-N13-N14 57°; C12-N13-N14-C15 89°; C5 on C6 equatorial; C9 on C8 axial; C18 on C17 equatorial	20.25
5	N7-C8-C9-O10 77°; C8-C9-O11-C12 -173°; C9-O11-C12-N13 101°; O11-C12-N13-N14 -64°; C12-N13-N14-C15 -82°; C5 on C6 equatorial; C9 on C8 axial; C18 on C17 equatorial	32.56

CN(C)C#C[C@@H]1N[C@@H](C(=O)OCNNCN)[C@H](C(=O)O)CS1:

conformer	shape	relative energy (kJ/mol)
1	N7-C8-C9-O10 -37°; C8-C9-O11-C12 180°; C9-O11-C12-N13 178°; O11-C12-N13-N14 -62°; C12-N13-N14-C15 -162°; C5 on C6 axial; C9 on C8 equatorial; C18 on C17 equatorial	0.00
2	N7-C8-C9-O10 124°; C8-C9-O11-C12 -168°; C9-O11-C12-N13 124°; O11-C12-N13-N14 -75°; C12-N13-N14-C15 44°; C5 on C6 axial; C9 on C8 equatorial; C18 on C17 equatorial	8.01
3	N7-C8-C9-O10 -34°; C8-C9-O11-C12 -169°; C9-O11-C12-N13 95°; O11-C12-N13-N14 -67°; C12-N13-N14-C15 -83°; C5 on C6 equatorial; C9 on C8 axial; C18 on C17 axial; hydrogen bond O20-H···N7 1.83 Å	11.21
4	N7-C8-C9-O10 166°; C8-C9-O11-C12 -177°; C9-O11-C12-N13 178°; O11-C12-N13-N14 -63°; C12-N13-N14-C15 -156°; hydrogen bond O20-H···O10 1.75 Å	13.36
5	N7-C8-C9-O10 -13°; C8-C9-O11-C12 178°; C9-O11-C12-N13 -73°; O11-C12-N13-N14 -62°; C12-N13-N14-C15 -154°	14.29